**Proton affinities, calculated (gas phase, 298.15 K, machine-learned potential, ±0.5 kcal/mol)**

**CC(=O)NC(CCC(=O)O)C[N+](=O)[O-]**

ion formed: atom, proton affinity (kcal/mol)
CC(=[OH+])NC(CCC(=O)O)C[N+](=O)[O-]: O, 219.0
CC(=O)NC(CCC(O)=[OH+])C[N+](=O)[O-]: O, 205.2

**COC(=O)C1(C)OCCO1**

COC(=[OH+])C1(C)OCCO1: O, 204.1
COC(=O)C1(C)OCC[OH+]1: O, 200.6
C[OH+]C(=O)C1(C)OCCO1: O, 185.3

**ClC1CCCC(CCc2ccc3nnncc3c2)CC1**

ClC1CCCC(CCc2ccc3n[nH+]ncc3c2)CC1: N, 224.9
ClC1CCCC(CCc2ccc3nn[nH+]cc3c2)CC1: N, 222.4
ClC1CCCC(CCc2ccc3[nH+]nncc3c2)CC1: N, 219.9

**COC(CO)=NCSC**

COC(CO)=[NH+]CSC: N, 229.7
COC(CO)=NC[SH+]C: S, 208.2
C[OH+]C(CO)=NCSC: O, 192.5

**CCC1(N(C)C)CNCC(S)C1S(N)(=O)=O**

CCC1([NH+](C)C)CNCC(S)C1S(N)(=O)=O: N, 238.1
CCC1(N(C)C)C[NH2+]CC(S)C1S(N)(=O)=O: N, 232.2
CCC1(N(C)C)CNCC([SH2+])C1S(N)(=O)=O: S, 203.3

**CSc1ccnc(Br)c1**

CSc1cc[nH+]c(Br)c1: N, 223.3
C[SH+]c1ccnc(Br)c1: S, 187.8

**[O-][O+]=CCl**

[O-][OH+2]=CCl: O, 131.2

**NCC=NOC(=O)CCc1ccccc1**

[NH3+]CC=NOC(=O)CCc1ccccc1: N, 223.9
NCC=[NH+]OC(=O)CCc1ccccc1: N, 221.0
NCC=NOC(=[OH+])CCc1ccccc1: O, 211.8